Bond lengths and angles of NS(=O)(=O)[C@@]1(Cl)C[C@H](O[C@H]2CCOC2)SS1 (computed, gas phase, atoms numbered as in the SMILES, hydrogens last):

bond: length (Å)
N1-S2: 1.620
S2=O3: 1.424
S2=O4: 1.421
S2-C5: 1.830
C5-Cl6: 1.782
C5-C7: 1.530
C7-C8: 1.518
C8-O9: 1.381
O9-C10: 1.435
C10-C11: 1.518
C11-C12: 1.519
C12-O13: 1.422
O13-C14: 1.424
C8-S15: 1.858
S15-S16: 2.053
S16-C5: 1.828
C14-C10: 1.534

angle: value (degrees)
N1-S2-O3: 107.5
N1-S2-O4: 107.6
N1-S2-C5: 106.3
O3-S2-O4: 121.8
O3-S2-C5: 105.6
O4-S2-C5: 107.1
S2-C5-Cl6: 107.5
S2-C5-C7: 108.4
S2-C5-S16: 107.5
Cl6-C5-C7: 111.5
Cl6-C5-S16: 111.8
C7-C5-S16: 110.0
C5-C7-C8: 110.2
C7-C8-O9: 109.4